Conformers (computed, isolated molecules, atoms numbered as in the SMILES, hydrogens last, ±0.4 kJ/mol):

CP(C)CO/C=C\[C@@H]1CO1:

| conformer | shape | relative energy (kJ/mol) |
| --- | --- | --- |
| 1 | C1-P2-C4-O5 -52°; P2-C4-O5-C6 -177°; C4-O5-C6-C7 -166°; C6-C7-C8-C9 -151° | 0.0 |
| 2 | C1-P2-C4-O5 -51°; P2-C4-O5-C6 178°; C4-O5-C6-C7 -164°; C6-C7-C8-C9 -152° | 0.1 |
| 3 | C1-P2-C4-O5 -50°; P2-C4-O5-C6 -100°; C4-O5-C6-C7 173°; C6-C7-C8-C9 -152° | 1.7 |
| 4 | C1-P2-C4-O5 68°; P2-C4-O5-C6 71°; C4-O5-C6-C7 -164°; C6-C7-C8-C9 -151° | 4.1 |
| 5 | C1-P2-C4-O5 -51°; P2-C4-O5-C6 178°; C4-O5-C6-C7 169°; C6-C7-C8-C9 -53° | 6.9 |

CP(C)CO/C=C/Cl:

| conformer | shape | relative energy (kJ/mol) |
| --- | --- | --- |
| 1 | C1-P2-C4-O5 51°; P2-C4-O5-C6 180°; C4-O5-C6-C7 0° | 0.0 |
| 2 | C1-P2-C4-O5 -73°; P2-C4-O5-C6 -180°; C4-O5-C6-C7 0° | 5.8 |
| 3 | C1-P2-C4-O5 50°; P2-C4-O5-C6 -180°; C4-O5-C6-C7 -170° | 7.7 |
| 4 | C1-P2-C4-O5 69°; P2-C4-O5-C6 79°; C4-O5-C6-C7 -4° | 8.1 |
| 5 | C1-P2-C4-O5 -49°; P2-C4-O5-C6 100°; C4-O5-C6-C7 -4° | 8.5 |

18
CP(C)CO/C=C/Cl conformer 1, 0.0 kJ/mol
C 1.6154 1.7239 -0.3169
P 1.5422 0.0002 -0.9394
C 0.3717 0.2160 -2.3346
C 0.3899 -0.7171 0.3042
O -0.7968 0.0585 0.4428
C -1.7064 -0.3993 1.3309
C -1.6038 -1.4958 2.0847
Cl -2.8836 -1.9184 3.1651
H 2.1748 2.3297 -1.0285
H 0.6220 2.1488 -0.1838
H 2.1478 1.7462 0.6332
H 0.8778 0.7451 -3.1409
H -0.5145 0.7733 -2.0363
H 0.0721 -0.7613 -2.7115
H 0.9071 -0.7766 1.2671
H 0.1322 -1.7350 -0.0052
H -2.5772 0.2379 1.3803
H -0.7708 -2.1761 2.0889

18
CP(C)CO/C=C/Cl conformer 2, 5.8 kJ/mol
C -2.0406 -0.6631 -0.8665
P -1.4435 -0.2778 0.8251
C -1.8828 1.5045 0.9097
C 0.3412 -0.0271 0.4203
O 0.9086 -1.3046 0.1629
C 2.2221 -1.3203 -0.1530
C 3.0323 -0.2635 -0.2405
Cl 4.6932 -0.4858 -0.6609
H -3.1280 -0.7247 -0.8621
H -1.7281 0.0916 -1.5901
H -1.6472 -1.6324 -1.1678
H -1.5482 2.0557 0.0295
H -2.9650 1.5969 0.9890
H -1.4455 1.9520 1.8015
H 0.8462 0.4455 1.2692
H 0.4602 0.6164 -0.4599
H 2.5789 -2.3226 -0.3376
H 2.7462 0.7592 -0.0688

18
CP(C)CO/C=C/Cl conformer 3, 7.7 kJ/mol
C 2.0530 -0.8160 -0.7907
P 0.6127 -0.3409 -1.8220
C 0.6815 1.4830 -1.6402
C -0.7417 -0.7070 -0.6307
O -0.5109 -0.1119 0.6466
C -1.4871 -0.3577 1.5565
C -1.5129 0.2895 2.7192
Cl -2.7279 -0.0526 3.8930
H 2.9650 -0.5117 -1.3028
H 2.0190 -0.3511 0.1931
H 2.0796 -1.8991 -0.6770
H 0.7550 1.7849 -0.5968
H 1.5466 1.8567 -2.1864
H -0.2097 1.9272 -2.0822
H -0.8238 -1.7932 -0.5247
H -1.6794 -0.3338 -1.0527
H -2.2264 -1.1070 1.3000
H -0.7926 1.0409 2.9979

18
CP(C)CO/C=C/Cl conformer 4, 8.1 kJ/mol
C -1.1127 -1.8860 -0.1798
P 0.0684 -0.6233 -0.7912
C -0.8754 0.0169 -2.2319
C -0.4047 0.7452 0.3763
O -0.0223 0.4833 1.7209
C 1.2724 0.6936 2.0523
C 2.2647 1.0508 1.2361
Cl 3.8528 1.2951 1.8704
H -1.0739 -2.7614 -0.8265
H -2.1359 -1.5076 -0.1495
H -0.8163 -2.1919 0.8224
H -0.8859 -0.7428 -3.0120
H -1.9057 0.2663 -1.9718
H -0.3847 0.9013 -2.6364
H 0.0251 1.6928 0.0378
H -1.4901 0.8470 0.4031
H 1.4400 0.5410 3.1081
H 2.1843 1.1796 0.1715